Calculated vibrations (gas phase, harmonic)

O=C(N[C@]12CCCS[C@H]1[C@H]1CCS[C@H]1C2)C1CCCCC1, C17H27NOS2

Frequencies (harmonic, cm-1): 12, 34, 49, 63, 77, 104, 119, 142, 175, 185, 207, 224, 233, 250, 285, 300, 314, 338, 341, 368, 386, 416, 439, 447, 467, 481, 512, 526, 538, 559, 667, 670, 693, 702, 711, 735, 760, 773, 791, 802, 826, 855, 865, 871, 878, 900, 910, 911, 946, 947, 948, 963, 981, 1006, 1023, 1025, 1054, 1054, 1058, 1067, 1080, 1093, 1095, 1107, 1120, 1126, 1144, 1157, 1168, 1174, 1190, 1208, 1213, 1230, 1232, 1264, 1278, 1284, 1290, 1291, 1301, 1303, 1310, 1320, 1328, 1328, 1334, 1339, 1356, 1362, 1367, 1376, 1384, 1388, 1390, 1391, 1392, 1414, 1477, 1484, 1486, 1488, 1489, 1491, 1494, 1497, 1498, 1511, 1512, 1532, 1732, 3007, 3014, 3016, 3024, 3027, 3029, 3034, 3034, 3051, 3054, 3056, 3060, 3060, 3069, 3071, 3074, 3077, 3078, 3081, 3085, 3087, 3104, 3109, 3119, 3129, 3140, 3593
Zero-point energy: 11.536 eV
Entropy at 298.15 K (vibrations below 60 cm^-1 counted as 60): 597.9 J/(mol K)
Rotational constants (GHz): 0.553, 0.139, 0.125

COC(=O)N(C(=O)O)C(C)(C)C, C7H13NO4

Frequencies (harmonic, cm-1): 49, 78, 100, 108, 145, 164, 187, 223, 262, 272, 284, 312, 326, 405, 411, 433, 464, 477, 510, 584, 707, 760, 783, 816, 824, 858, 947, 949, 973, 975, 1057, 1065, 1089, 1149, 1187, 1226, 1232, 1250, 1269, 1276, 1383, 1404, 1405, 1435, 1479, 1482, 1491, 1497, 1498, 1504, 1509, 1511, 1520, 1539, 1724, 1845, 3044, 3047, 3053, 3073, 3116, 3121, 3128, 3144, 3162, 3178, 3186, 3192, 3431
Zero-point energy: 5.659 eV
Entropy at 298.15 K (vibrations below 60 cm^-1 counted as 60): 467.2 J/(mol K)
Rotational constants (GHz): 1.180, 0.911, 0.608

CC(=O)Oc1ccc2ccc(S(C)(=O)=O)cc2n1, C12H11NO4S

Frequencies (harmonic, cm-1): 23, 29, 56, 72, 79, 91, 132, 162, 179, 212, 244, 277, 305, 317, 328, 333, 415, 420, 480, 494, 502, 506, 529, 588, 602, 632, 637, 656, 690, 764, 782, 788, 800, 823, 860, 914, 936, 958, 975, 980, 982, 993, 999, 1036, 1072, 1094, 1147, 1161, 1187, 1219, 1240, 1254, 1274, 1320, 1352, 1374, 1383, 1411, 1416, 1456, 1460, 1463, 1479, 1482, 1487, 1539, 1618, 1646, 1664, 1823, 3059, 3068, 3144, 3165, 3176, 3184, 3186, 3191, 3212, 3213, 3228
Zero-point energy: 5.854 eV
Entropy at 298.15 K (vibrations below 60 cm^-1 counted as 60): 544.3 J/(mol K)
Rotational constants (GHz): 1.009, 0.169, 0.154

COCC(=O)CC(=O)c1ccc(F)cc1, C11H11FO3

Frequencies (harmonic, cm-1): 17, 34, 57, 89, 98, 106, 130, 179, 209, 247, 282, 292, 354, 397, 421, 450, 472, 490, 518, 533, 593, 620, 640, 730, 778, 829, 832, 845, 856, 940, 974, 997, 1006, 1019, 1031, 1039, 1115, 1152, 1174, 1182, 1189, 1231, 1239, 1255, 1271, 1284, 1322, 1333, 1359, 1397, 1441, 1443, 1472, 1494, 1501, 1518, 1550, 1639, 1652, 1737, 1788, 3003, 3008, 3054, 3061, 3066, 3119, 3147, 3203, 3208, 3221, 3222
Zero-point energy: 5.465 eV
Entropy at 298.15 K (vibrations below 60 cm^-1 counted as 60): 504.6 J/(mol K)
Rotational constants (GHz): 1.268, 0.274, 0.258

C[C@H](O)[N+](=O)[O-], C2H5NO3

Frequencies (harmonic, cm-1): 69, 232, 251, 282, 370, 410, 530, 684, 722, 871, 928, 1072, 1115, 1194, 1308, 1358, 1400, 1421, 1434, 1498, 1502, 1626, 3055, 3136, 3154, 3157, 3784
Zero-point energy: 2.267 eV
Entropy at 298.15 K (vibrations below 60 cm^-1 counted as 60): 330.0 J/(mol K)
Rotational constants (GHz): 5.393, 3.310, 2.599

C=CC/C(Cc1ccc(OC)cc1)=N/C, C13H17NO

Frequencies (harmonic, cm-1): 12, 24, 46, 60, 78, 84, 98, 149, 188, 213, 257, 281, 312, 333, 366, 390, 408, 424, 446, 513, 523, 544, 608, 646, 702, 721, 777, 817, 828, 841, 857, 910, 938, 942, 949, 971, 977, 1024, 1032, 1046, 1083, 1101, 1116, 1128, 1160, 1183, 1186, 1200, 1213, 1217, 1249, 1282, 1286, 1305, 1320, 1330, 1338, 1363, 1435, 1454, 1454, 1478, 1480, 1482, 1498, 1506, 1518, 1528, 1554, 1628, 1664, 1687, 1720, 3016, 3021, 3041, 3051, 3085, 3089, 3095, 3107, 3126, 3140, 3154, 3158, 3173, 3174, 3205, 3218, 3235
Zero-point energy: 7.412 eV
Entropy at 298.15 K (vibrations below 60 cm^-1 counted as 60): 531.3 J/(mol K)
Rotational constants (GHz): 1.004, 0.302, 0.263